Geometry, calculated (isolated molecules, Å, at the energy minimum):

16
C4H8O3S
H 2.762 -0.711 1.391
O -0.360 -1.813 0.430
H 1.459 -1.394 -0.548
S -1.903 0.377 -0.180
H 2.101 0.614 2.376
H -1.040 1.255 -2.227
O -3.162 -0.002 -0.860
C 1.852 -0.277 1.810
O 0.970 0.133 0.769
C 0.626 -0.909 -0.046
H -1.764 2.499 -1.178
H -0.138 1.860 -0.788
C -1.116 1.628 -1.206
H -0.941 -1.350 -1.582
C -0.709 -0.907 -0.617
H 1.363 -1.003 2.457

Structure: CO[C@H]1O[C@H]1[S@@](C)=O

16
C4H8O3S
H 0.611 3.172 -1.361
C 0.239 0.747 -0.569
C -0.200 -0.568 -0.145
H 0.808 -3.223 2.092
O -0.189 0.518 0.781
H -0.783 -2.801 1.404
H -1.168 -0.949 -0.457
O -0.590 1.477 -1.358
C 0.199 -2.423 1.680
C -0.421 2.877 -1.157
H 0.127 -1.596 2.384
H -1.085 3.374 -1.854
S 1.019 -1.850 0.190
H -0.685 3.150 -0.135
H 1.297 0.982 -0.648
O 0.821 -2.887 -0.848

Structure: CO[C@H]1O[C@@H]1[S@@](C)=O

20
C8H9NO2
H -1.697 0.379 -0.307
H 1.106 0.083 -1.615
C 2.487 0.592 2.209
H 3.351 1.178 2.496
H 2.554 1.199 0.151
H -2.602 -0.676 -2.982
C 0.925 -0.154 0.557
C -2.576 0.395 -2.782
O -0.554 -1.166 -1.169
C 0.396 -0.138 -0.826
H -2.746 0.946 -3.701
N 1.913 -0.121 3.182
C 0.322 -0.907 1.558
H 0.403 -1.436 3.637
C 2.040 0.605 0.894
H -0.529 -1.534 1.333
O -1.294 0.782 -2.303
C 0.852 -0.855 2.841
C -0.998 0.179 -1.116
H -3.352 0.650 -2.056

Structure: CO[C@H]1O[C@@H]1c1ccncc1

18
C4H9BO4
O -0.687 2.366 -0.168
H 0.031 -0.560 2.666
H -1.159 1.760 0.413
C 0.111 -1.545 2.196
H -1.112 -0.128 -2.439
H 0.444 3.303 -2.104
H 0.337 -2.287 2.955
O -1.373 -0.378 -0.341
C -0.072 -0.857 -0.681
O 1.179 -1.571 1.267
H -0.843 -1.785 1.724
C 1.053 -0.581 0.274
H 1.992 -0.589 -0.281
H 0.923 0.409 0.726
C -0.698 0.203 -1.493
B -0.342 1.723 -1.313
O 0.294 2.379 -2.315
H -0.078 -1.863 -1.087

Structure: COC[C@H]1O[C@H]1B(O)O